## Isomers, calculated (gas phase, 298.15 K)

### C16H18N6OS (±0.3 kcal/mol)

isomer,ΔH relative to the lowest isomer listed (kcal/mol)
CCc1cncc2nc(C(=O)N[C@H]3Cc4nscc4[C@H]3NC)[nH]c12,0.0
CCc1cncc2nc(C(=O)N[C@H]3Cc4nscc4[C@@H]3NC)[nH]c12,1.2

### C5H9NO2S (±0.19 kcal/mol)

isomer,ΔH relative to the lowest isomer listed (kcal/mol)
CSC/N=C/CC(=O)O,0.0
CSC/N=C\CC(=O)O,3.4

### C15H14O2 (±0.7 kcal/mol)

isomer,ΔH relative to the lowest isomer listed (kcal/mol)
COC(=O)c1ccccc1Cc1ccccc1,0.0
CC(=O)Cc1cccc(Oc2ccccc2)c1,13.5
O=C(COc1ccccc1)Cc1ccccc1,17.8